Geometry and vibrations, computed (isolated molecules, Å, at the energy minimum):

O=C(O)CNC(=O)Cc1ccc(F)cc1, C10H10FNO3:

25
C10H10FNO3
O -1.0691 -1.8767 -3.9681
C -0.8715 -0.7880 -3.5031
O -0.0033 0.0718 -4.0372
C -1.6152 -0.2811 -2.2697
N -0.7383 0.0800 -1.1702
C -0.0440 1.2306 -1.1678
O -0.0411 1.9876 -2.1375
C 0.7493 1.5716 0.0800
C 0.6904 0.5672 1.1952
C 1.5712 -0.5152 1.2221
C 1.5044 -1.4708 2.2291
C 0.5419 -1.3252 3.2119
F 0.4729 -2.2376 4.1908
C -0.3487 -0.2670 3.2217
C -0.2666 0.6766 2.2045
H -0.0044 0.9032 -3.5176
H -2.2821 -1.0694 -1.9397
H -2.1992 0.5966 -2.5513
H -0.6722 -0.5274 -0.3722
H 0.3795 2.5431 0.4085
H 1.7756 1.7289 -0.2517
H 2.3208 -0.6130 0.4478
H 2.1825 -2.3101 2.2618
H -1.0799 -0.1888 4.0121
H -0.9531 1.5130 2.2004

Harmonic vibrations (cm^-1): 18, 28, 47, 74, 91, 162, 179, 246, 288, 297, 338, 369, 420, 423, 450, 487, 512, 560, 580, 623, 642, 648, 730, 776, 793, 837, 845, 862, 866, 879, 918, 941, 963, 981, 1035, 1037, 1111, 1114, 1179, 1206, 1232, 1248, 1272, 1307, 1319, 1320, 1335, 1340, 1380, 1450, 1451, 1465, 1474, 1555, 1572, 1642, 1661, 1698, 1837, 3062, 3065, 3112, 3165, 3182, 3183, 3218, 3219, 3441, 3633
Zero-point energy: 505 kJ/mol
Entropy at 298.15 K (vibrations below 60 cm^-1 counted as 60): 486.6 J/(mol K)
Rotational constants (GHz): 1.170, 0.279, 0.251

c1snnc1CC[C@@H]1CCCN1, C8H13N3S:

25
C8H13N3S
C -0.4932 2.3596 -1.5219
S 0.5922 3.4143 -2.2609
N 1.1005 2.2529 -3.3707
N 0.4838 1.1392 -3.1893
C -0.4238 1.1509 -2.1641
C -1.1632 -0.1000 -1.8199
C -0.2937 -1.0806 -1.0268
C 0.2513 -0.4974 0.2610
C 1.0404 -1.4878 1.1268
C 0.9166 -0.9199 2.5544
C -0.1496 0.1948 2.4284
N -0.8112 0.0225 1.1301
H -1.1067 2.6116 -0.6735
H -2.0443 0.1617 -1.2370
H -1.4952 -0.5751 -2.7427
H 0.5408 -1.4087 -1.6490
H -0.8867 -1.9698 -0.7919
H 0.8998 0.3530 0.0245
H 2.0741 -1.5933 0.8008
H 0.5713 -2.4717 1.0616
H 1.8622 -0.5183 2.9143
H 0.6025 -1.6891 3.2576
H 0.3297 1.1745 2.4333
H -0.8834 0.1824 3.2313
H -1.5144 -0.7057 1.2237

Harmonic vibrations (cm^-1): 28, 33, 44, 74, 145, 164, 217, 292, 342, 448, 451, 527, 557, 589, 635, 665, 709, 774, 793, 800, 832, 866, 889, 900, 916, 943, 969, 987, 1006, 1032, 1044, 1091, 1110, 1136, 1151, 1168, 1219, 1224, 1267, 1280, 1289, 1305, 1324, 1337, 1352, 1363, 1372, 1382, 1416, 1464, 1480, 1488, 1496, 1505, 1522, 1542, 3012, 3024, 3042, 3049, 3065, 3068, 3080, 3096, 3109, 3120, 3123, 3258, 3461
Zero-point energy: 553 kJ/mol
Entropy at 298.15 K (vibrations below 60 cm^-1 counted as 60): 448.3 J/(mol K)
Rotational constants (GHz): 1.627, 0.448, 0.407

COCc1ncno1, C4H6N2O2:

14
C4H6N2O2
C -0.8072 1.8845 0.3259
O -0.2039 1.1701 1.3885
C 0.8559 0.3610 0.9539
C 0.4098 -0.7383 0.0415
N 0.8079 -0.9802 -1.1686
C 0.0651 -2.0918 -1.4855
N -0.7390 -2.5057 -0.5508
O -0.5099 -1.5967 0.4883
H -1.5532 2.5347 0.7706
H -0.0679 2.4863 -0.2094
H -1.2951 1.2108 -0.3833
H 1.6136 0.9358 0.4149
H 1.3015 -0.0721 1.8471
H 0.1224 -2.5984 -2.4329

Harmonic vibrations (cm^-1): 24, 88, 151, 238, 287, 382, 475, 648, 677, 795, 918, 922, 952, 972, 1003, 1043, 1155, 1179, 1188, 1230, 1257, 1299, 1359, 1394, 1480, 1493, 1504, 1512, 1517, 1624, 3008, 3039, 3070, 3119, 3156, 3275
Zero-point energy: 284 kJ/mol
Entropy at 298.15 K (vibrations below 60 cm^-1 counted as 60): 359.1 J/(mol K)
Rotational constants (GHz): 5.035, 1.409, 1.361

C#CC[C@@H](C)[C@](C#C)(NCCO)[C@@]1(Nc2cnon2)CNCSC1, C16H23N5O2S:

47
C16H23N5O2S
C -2.0287 3.9537 2.2606
C -1.7473 2.8853 1.7772
C -1.3723 1.5996 1.1902
C 0.1275 1.3262 1.3730
C 0.4877 1.1753 2.8516
C 0.6837 0.2623 0.3605
C 2.1073 0.0463 0.7037
C 3.2834 -0.0607 0.9513
N 0.5423 0.8709 -0.9695
C 1.5504 1.8403 -1.3797
C 1.0566 2.5483 -2.6290
O 2.0304 3.4349 -3.1540
C -0.0296 -1.1464 0.3154
N -1.3933 -1.0332 -0.2122
C -1.7640 -1.1569 -1.5234
C -3.1031 -1.3863 -1.9750
N -3.1147 -1.4166 -3.2708
O -1.8302 -1.2127 -3.6682
N -0.9921 -1.0574 -2.5748
C 0.8317 -2.1495 -0.5013
N 0.2639 -3.4761 -0.6363
C 0.0865 -4.1578 0.6102
S -1.0051 -3.3075 1.8123
C -0.1758 -1.7002 1.7415
H -2.2886 4.8930 2.6812
H -1.6077 1.6031 0.1273
H -1.9691 0.8139 1.6565
H 0.6331 2.2353 1.0424
H -0.1578 0.4758 3.3788
H 1.5201 0.8598 2.9840
H 0.3651 2.1425 3.3366
H 4.3183 -0.1639 1.1681
H 0.4673 0.1647 -1.6898
H 2.5277 1.3891 -1.5809
H 1.6974 2.5757 -0.5866
H 0.8597 1.8194 -3.4148
H 0.1180 3.0639 -2.4133
H 2.1251 4.1702 -2.5465
H -2.0545 -1.5052 0.3881
H -4.0048 -1.5192 -1.4029
H 1.7876 -2.2496 0.0110
H 1.0360 -1.7655 -1.4964
H -0.5872 -3.4641 -1.1822
H 1.0597 -4.2793 1.0863
H -0.3519 -5.1397 0.4510
H -0.7962 -1.0407 2.3413
H 0.8074 -1.7611 2.2074

Harmonic vibrations (cm^-1): 29, 33, 40, 48, 73, 77, 79, 87, 109, 119, 127, 140, 157, 171, 184, 195, 218, 226, 232, 240, 269, 275, 292, 319, 331, 349, 354, 379, 384, 396, 423, 451, 457, 465, 482, 509, 511, 560, 600, 636, 640, 649, 651, 662, 667, 681, 704, 722, 752, 773, 783, 811, 825, 855, 860, 880, 889, 895, 903, 906, 922, 968, 981, 1012, 1016, 1044, 1046, 1056, 1075, 1088, 1102, 1104, 1112, 1124, 1140, 1154, 1165, 1179, 1185, 1223, 1232, 1249, 1261, 1282, 1292, 1312, 1320, 1322, 1338, 1362, 1366, 1390, 1394, 1397, 1406, 1422, 1434, 1466, 1471, 1472, 1488, 1499, 1506, 1506, 1513, 1523, 1527, 1561, 1584, 1648, 2150, 2171, 3008, 3036, 3045, 3054, 3056, 3058, 3070, 3073, 3083, 3102, 3111, 3123, 3132, 3138, 3144, 3150, 3265, 3454, 3463, 3528, 3544, 3544, 3848
Zero-point energy: 1012 kJ/mol
Entropy at 298.15 K (vibrations below 60 cm^-1 counted as 60): 699.5 J/(mol K)
Rotational constants (GHz): 0.240, 0.193, 0.161

O=C(O)c1ccc(Oc2ccccc2)[nH]1, C11H9NO3:

24
C11H9NO3
O -2.1461 -3.4427 -1.1866
C -1.7926 -3.4183 -0.0291
O -1.7445 -4.5165 0.7480
C -1.3773 -2.2156 0.6661
C -0.9520 -1.9696 1.9559
C -0.6917 -0.5839 2.0603
C -0.9726 -0.0410 0.8257
O -0.9273 1.2462 0.4065
C 0.2376 1.6718 -0.2108
C 0.2413 2.9951 -0.6344
C 1.3694 3.5019 -1.2627
C 2.4852 2.6944 -1.4688
C 2.4628 1.3748 -1.0387
C 1.3386 0.8500 -0.4048
N -1.3822 -1.0229 -0.0134
H -2.0393 -5.2469 0.1906
H -0.8490 -2.7134 2.7257
H -0.3439 -0.0368 2.9179
H -0.6348 3.6038 -0.4645
H 1.3760 4.5308 -1.5925
H 3.3612 3.0923 -1.9595
H 3.3233 0.7397 -1.1933
H 1.3264 -0.1758 -0.0658
H -1.6686 -0.9174 -0.9717

Harmonic vibrations (cm^-1): 15, 38, 58, 110, 148, 156, 218, 297, 330, 395, 418, 441, 505, 535, 546, 554, 576, 616, 638, 670, 701, 702, 757, 764, 776, 809, 837, 843, 885, 909, 978, 981, 1000, 1016, 1024, 1045, 1056, 1101, 1134, 1171, 1186, 1201, 1244, 1254, 1316, 1327, 1356, 1394, 1461, 1478, 1493, 1524, 1538, 1622, 1643, 1653, 1779, 3187, 3194, 3204, 3210, 3215, 3263, 3276, 3652, 3783
Zero-point energy: 480 kJ/mol
Entropy at 298.15 K (vibrations below 60 cm^-1 counted as 60): 462.8 J/(mol K)
Rotational constants (GHz): 1.582, 0.286, 0.273

NN(CC=O)CSc1coc(NCn2nnc(CCO)n2)n1, C10H16N8O3S:

38
C10H16N8O3S
N -1.5123 1.0103 1.1214
N -1.5427 2.3728 1.5259
C -1.7114 2.3956 2.9640
C -3.0366 1.7704 3.3329
O -3.2891 1.3780 4.4441
C -0.4408 3.1666 1.0610
S 1.2333 2.5902 1.6099
C 1.8765 2.0016 0.0981
C 3.1754 1.8797 -0.2486
O 3.2233 1.2783 -1.4980
C 1.9345 1.1034 -1.8124
N 1.6618 0.5741 -3.0477
C 0.3060 0.1979 -3.2992
N -0.1687 -0.8632 -2.4168
N -1.2468 -0.7470 -1.6681
N -1.3462 -1.8686 -0.9998
C -0.2934 -2.6317 -1.3780
C -0.0033 -3.9683 -0.8009
C 0.6251 -3.8351 0.5849
O 0.9303 -5.0961 1.1480
N 0.4685 -2.0153 -2.2761
N 1.0748 1.4891 -0.9281
H -1.6978 0.9657 0.1267
H -0.5699 0.6419 1.2608
H -0.9123 1.8689 3.5002
H -1.7227 3.4340 3.3054
H -3.7738 1.7275 2.5155
H -0.5526 4.1817 1.4348
H -0.4143 3.1648 -0.0247
H 4.1125 2.1226 0.2112
H 2.3604 -0.0718 -3.3791
H -0.3602 1.0368 -3.1246
H 0.2264 -0.1462 -4.3258
H -0.9361 -4.5275 -0.7246
H 0.6741 -4.5124 -1.4555
H 1.5712 -3.3020 0.5060
H -0.0348 -3.2553 1.2343
H 0.1113 -5.5114 1.4228

Harmonic vibrations (cm^-1): 9, 14, 26, 34, 47, 54, 59, 84, 87, 94, 107, 130, 145, 167, 209, 212, 252, 263, 273, 307, 324, 340, 357, 362, 406, 420, 426, 451, 462, 516, 553, 567, 584, 632, 681, 681, 708, 725, 746, 761, 770, 786, 796, 830, 867, 922, 969, 976, 1009, 1026, 1042, 1058, 1067, 1077, 1088, 1091, 1099, 1101, 1153, 1162, 1163, 1166, 1182, 1216, 1248, 1252, 1260, 1297, 1299, 1318, 1340, 1352, 1356, 1371, 1375, 1391, 1397, 1410, 1415, 1422, 1445, 1456, 1473, 1482, 1484, 1522, 1547, 1553, 1583, 1661, 1668, 1786, 2972, 2995, 3037, 3066, 3066, 3084, 3102, 3110, 3134, 3157, 3176, 3315, 3388, 3552, 3609, 3849
Zero-point energy: 776 kJ/mol
Entropy at 298.15 K (vibrations below 60 cm^-1 counted as 60): 664.1 J/(mol K)
Rotational constants (GHz): 0.260, 0.183, 0.135